Enthalpies of homolysis, calculated (gas phase, 298.15 K, from a machine-learned potential, ±0.5 kcal/mol)

**CC(=O)CCC(Br)c1cccs1**

{"bond": "C-C", "radicals_formed": "[CH3] + O=[C]CCC(Br)c1cccs1", "enthalpy_of_homolysis_kcal_per_mol": 85.5}
{"bond": "C-C", "radicals_formed": "C[C]=O + [CH2]CC(Br)c1cccs1", "enthalpy_of_homolysis_kcal_per_mol": 85.0}
{"bond": "C-C", "radicals_formed": "[CH2]C(C)=O + [CH2]C(Br)c1cccs1", "enthalpy_of_homolysis_kcal_per_mol": 83.8}
{"bond": "C-C", "radicals_formed": "[CH2]CC(C)=O + Br[CH]c1cccs1", "enthalpy_of_homolysis_kcal_per_mol": 77.3}
{"bond": "C-Br", "radicals_formed": "CC(=O)CC[CH]c1cccs1 + [Br]", "enthalpy_of_homolysis_kcal_per_mol": 56.3}
{"bond": "C-C", "radicals_formed": "CC(=O)CC[CH]Br + [c]1cccs1", "enthalpy_of_homolysis_kcal_per_mol": 107.0}
{"bond": "C-H", "radicals_formed": "[CH2]C(=O)CCC(Br)c1cccs1 + [H]", "enthalpy_of_homolysis_kcal_per_mol": 96.5}
{"bond": "C-H", "radicals_formed": "CC(=O)[CH]CC(Br)c1cccs1 + [H]", "enthalpy_of_homolysis_kcal_per_mol": 93.0}
{"bond": "C-H", "radicals_formed": "CC(=O)C[CH]C(Br)c1cccs1 + [H]", "enthalpy_of_homolysis_kcal_per_mol": 97.8}
{"bond": "C-H", "radicals_formed": "CC(=O)CC[C](Br)c1cccs1 + [H]", "enthalpy_of_homolysis_kcal_per_mol": 85.0}
{"bond": "C-H", "radicals_formed": "CC(=O)CCC(Br)c1[c]ccs1 + [H]", "enthalpy_of_homolysis_kcal_per_mol": 116.0}
{"bond": "C-H", "radicals_formed": "CC(=O)CCC(Br)c1c[c]cs1 + [H]", "enthalpy_of_homolysis_kcal_per_mol": 115.6}
{"bond": "C-H", "radicals_formed": "CC(=O)CCC(Br)c1cc[c]s1 + [H]", "enthalpy_of_homolysis_kcal_per_mol": 117.6}

**N#Cc1ccc2cccc(Br)c2c1**

{"bond": "C-C", "radicals_formed": "[C]#N + Brc1cccc2cc[c]cc12", "enthalpy_of_homolysis_kcal_per_mol": 133.4}
{"bond": "C-Br", "radicals_formed": "N#Cc1ccc2ccc[c]c2c1 + [Br]", "enthalpy_of_homolysis_kcal_per_mol": 82.0}
{"bond": "C-H", "radicals_formed": "N#Cc1[c]cc2cccc(Br)c2c1 + [H]", "enthalpy_of_homolysis_kcal_per_mol": 114.9}
{"bond": "C-H", "radicals_formed": "N#Cc1c[c]c2cccc(Br)c2c1 + [H]", "enthalpy_of_homolysis_kcal_per_mol": 113.8}
{"bond": "C-H", "radicals_formed": "N#Cc1ccc2[c]ccc(Br)c2c1 + [H]", "enthalpy_of_homolysis_kcal_per_mol": 114.0}
{"bond": "C-H", "radicals_formed": "N#Cc1ccc2c[c]cc(Br)c2c1 + [H]", "enthalpy_of_homolysis_kcal_per_mol": 113.2}
{"bond": "C-H", "radicals_formed": "N#Cc1ccc2cc[c]c(Br)c2c1 + [H]", "enthalpy_of_homolysis_kcal_per_mol": 114.1}
{"bond": "C-H", "radicals_formed": "N#Cc1[c]c2c(Br)cccc2cc1 + [H]", "enthalpy_of_homolysis_kcal_per_mol": 115.0}

**CC(C)(C)C(C)(C)CC=O**

{"bond": "C-C", "radicals_formed": "[CH3] + C[C](C)C(C)(C)CC=O", "enthalpy_of_homolysis_kcal_per_mol": 83.5}
{"bond": "C-C", "radicals_formed": "C[C](C)C + C[C](C)CC=O", "enthalpy_of_homolysis_kcal_per_mol": 76.8}
{"bond": "C-C", "radicals_formed": "C[C](CC=O)C(C)(C)C + [CH3]", "enthalpy_of_homolysis_kcal_per_mol": 82.9}
{"bond": "C-C", "radicals_formed": "C[C](C)C(C)(C)C + [CH2]C=O", "enthalpy_of_homolysis_kcal_per_mol": 76.0}
{"bond": "C-C", "radicals_formed": "[CH2]C(C)(C)C(C)(C)C + [CH]=O", "enthalpy_of_homolysis_kcal_per_mol": 81.7}
{"bond": "C-H", "radicals_formed": "[CH2]C(C)(C)C(C)(C)CC=O + [H]", "enthalpy_of_homolysis_kcal_per_mol": 100.5}
{"bond": "C-H", "radicals_formed": "[CH2]C(C)(CC=O)C(C)(C)C + [H]", "enthalpy_of_homolysis_kcal_per_mol": 101.6}
{"bond": "C-H", "radicals_formed": "CC(C)(C)C(C)(C)[CH]C=O + [H]", "enthalpy_of_homolysis_kcal_per_mol": 90.4}
{"bond": "C-H", "radicals_formed": "CC(C)(C)C(C)(C)C[C]=O + [H]", "enthalpy_of_homolysis_kcal_per_mol": 87.7}